Calculated vibrations (isolated molecules, harmonic)

**CCC1=CCCS1(=O)=O, C6H10O2S**

Harmonic vibrations (cm^-1): 66, 81, 166, 175, 240, 275, 302, 316, 394, 510, 532, 566, 634, 692, 749, 782, 841, 876, 932, 990, 1003, 1049, 1092, 1118, 1124, 1149, 1184, 1223, 1277, 1299, 1309, 1338, 1366, 1393, 1421, 1463, 1487, 1496, 1508, 1515, 1705, 3040, 3045, 3056, 3075, 3094, 3104, 3119, 3129, 3165, 3193
Zero-point energy: 411 kJ/mol
Entropy at 298.15 K (vibrations below 60 cm^-1 counted as 60): 394.9 J/(mol K)
Rotational constants (GHz): 2.107, 1.250, 0.948

**CC(=O)OCNCN(C)C, C6H14N2O2**

Harmonic vibrations (cm^-1): 38, 46, 62, 77, 109, 140, 222, 248, 264, 301, 357, 394, 410, 426, 534, 559, 609, 693, 745, 844, 874, 946, 983, 1029, 1037, 1070, 1072, 1074, 1126, 1155, 1196, 1223, 1250, 1287, 1311, 1322, 1355, 1402, 1426, 1434, 1439, 1470, 1481, 1488, 1493, 1494, 1500, 1510, 1514, 1523, 1527, 1782, 2938, 2940, 2947, 3016, 3065, 3077, 3089, 3111, 3126, 3142, 3147, 3181, 3182, 3584
Zero-point energy: 553 kJ/mol
Entropy at 298.15 K (vibrations below 60 cm^-1 counted as 60): 454.2 J/(mol K)
Rotational constants (GHz): 2.984, 0.608, 0.556

**Sc1cocc1Cc1ccccc1, C11H10OS**

Harmonic vibrations (cm^-1): 23, 28, 64, 137, 157, 212, 232, 254, 333, 381, 410, 466, 495, 599, 614, 624, 630, 699, 713, 774, 788, 819, 837, 860, 894, 932, 941, 962, 987, 1005, 1019, 1050, 1074, 1088, 1100, 1172, 1185, 1199, 1205, 1230, 1239, 1278, 1324, 1333, 1362, 1407, 1485, 1488, 1534, 1562, 1632, 1633, 1655, 2681, 3034, 3072, 3171, 3172, 3187, 3196, 3208, 3282, 3287
Zero-point energy: 469 kJ/mol
Entropy at 298.15 K (vibrations below 60 cm^-1 counted as 60): 448.1 J/(mol K)
Rotational constants (GHz): 1.606, 0.362, 0.330

**COC(=O)[C@](N)(O)CC1CC1, C7H13NO3**

Harmonic vibrations (cm^-1): 50, 59, 81, 146, 157, 166, 197, 236, 266, 308, 326, 365, 388, 405, 443, 505, 548, 629, 783, 785, 822, 838, 850, 878, 898, 939, 989, 1016, 1038, 1049, 1078, 1096, 1150, 1181, 1185, 1197, 1207, 1223, 1229, 1272, 1285, 1304, 1346, 1431, 1461, 1473, 1478, 1497, 1498, 1506, 1520, 1670, 1776, 3035, 3066, 3102, 3142, 3148, 3149, 3182, 3184, 3229, 3242, 3498, 3582, 3732
Zero-point energy: 535 kJ/mol
Entropy at 298.15 K (vibrations below 60 cm^-1 counted as 60): 451.9 J/(mol K)
Rotational constants (GHz): 1.313, 0.993, 0.734

**C#CC[C@H]1CC[C@@H](SC)C1=O, C9H12OS**

Harmonic vibrations (cm^-1): 35, 65, 87, 119, 150, 171, 184, 231, 249, 317, 332, 370, 421, 533, 584, 608, 643, 649, 654, 729, 749, 844, 850, 903, 938, 942, 983, 984, 994, 1033, 1078, 1124, 1151, 1176, 1196, 1223, 1257, 1270, 1291, 1327, 1344, 1354, 1362, 1375, 1471, 1484, 1493, 1494, 1507, 1781, 2175, 3026, 3046, 3048, 3049, 3062, 3096, 3101, 3111, 3125, 3142, 3153, 3465
Zero-point energy: 495 kJ/mol
Entropy at 298.15 K (vibrations below 60 cm^-1 counted as 60): 451.9 J/(mol K)
Rotational constants (GHz): 1.728, 0.583, 0.540